Electron affinities of radicals (computed, isolated molecules, 298.15 K, machine-learned potential, ±0.02 eV)

radical: anion | electron affinity (eV)
CN(C)[CH]C(=O)C=CCN: CN(C)[CH-]C(=O)C=CCN | 1.369
COC(=O)C=CC(=O)[CH]CC(=O)O: COC(=O)C=CC(=O)[CH-]CC(=O)O | 3.340
COC(=O)C=CC(=O)C[CH]C(=O)O: COC(=O)C=CC(=O)C[CH-]C(=O)O | 2.490
COC(=O)C=CC(=O)CCC([O])=O: COC(=O)C=CC(=O)CCC(=O)[O-] | 3.814
COC(=O)C=CC(=O)[CH]c1ccc(F)cc1: COC(=O)C=CC(=O)[CH-]c1ccc(F)cc1 | 2.660
[CH2]C(=O)C=CC(=O)OC: [CH2-]C(=O)C=CC(=O)OC | 2.400